Vibrations of O=C(O)[SiH2]Cc1ccc(Cl)cc1, C8H9ClO2Si (calculated, gas phase, harmonic)

Harmonic vibrations (cm^-1): 21, 34, 60, 74, 112, 158, 247, 270, 328, 364, 383, 397, 415, 443, 507, 557, 641, 642, 676, 693, 698, 726, 744, 794, 828, 841, 853, 879, 953, 963, 983, 1036, 1101, 1121, 1142, 1151, 1191, 1201, 1243, 1308, 1325, 1338, 1440, 1450, 1530, 1619, 1646, 1750, 2256, 2276, 3048, 3104, 3175, 3191, 3212, 3213, 3714
Zero-point energy: 4.095 eV
Entropy at 298.15 K (vibrations below 60 cm^-1 counted as 60): 467.6 J/(mol K)
Rotational constants (GHz): 1.394, 0.338, 0.307